Conformers, calculated (gas phase, atoms numbered as in the SMILES, hydrogens last, ±0.4 kJ/mol):

F/C=C/C=C/c1ccc(F)cc1

conformer  shape                             relative energy (kJ/mol)
1          C2-C3-C4-C5 180°; C4-C5-C6-C7 0°  0.0
2          C2-C3-C4-C5 39°; C4-C5-C6-C7 18°  12.1

F/C=C/C=C\c1ccc(F)cc1

conformer  shape                               relative energy (kJ/mol)
1          C2-C3-C4-C5 175°; C4-C5-C6-C7 141°  0.0
2          C2-C3-C4-C5 -42°; C4-C5-C6-C7 139°  15.5

F/C=C\C=C\c1ccc(F)cc1

conformer  shape                                relative energy (kJ/mol)
1          C2-C3-C4-C5 180°; C4-C5-C6-C7 -180°  0.0
2          C2-C3-C4-C5 1°; C4-C5-C6-C7 -175°    11.4

CC(=O)/C=C\Cc1ccccc1

conformer  shape                                                  relative energy (kJ/mol)
1          C1-C2-C4-C5 163°; C4-C5-C6-C7 106°; C5-C6-C7-C8 97°    0.0
2          C1-C2-C4-C5 163°; C4-C5-C6-C7 105°; C5-C6-C7-C8 88°    0.2
3          C1-C2-C4-C5 168°; C4-C5-C6-C7 -149°; C5-C6-C7-C8 -95°  3.1
4          C1-C2-C4-C5 156°; C4-C5-C6-C7 108°; C5-C6-C7-C8 97°    3.8